Calculated isomers (isolated molecules, 298.15 K):

**C7H9NOS (±0.2 kcal/mol)**

isomer             relative enthalpy (kcal/mol)
CC/C(=N/O)c1cccs1  0.5
CC/C(=N\O)c1cccs1  0.0

**C5H8FNO2 (±0.19 kcal/mol)**

isomer                    relative enthalpy (kcal/mol)
O=C(O)C[C@@H]1N[C@@H]1CF  0.9
O=C(O)C[C@@H]1N[C@H]1CF   0.0

**C7H13FN2O3 (±0.6 kcal/mol)**

isomer                         relative enthalpy (kcal/mol)
O=C(O)[C@@H]1CNC[C@H]1N(CO)CF  8.8
COC(=O)[C@@H](CF)C(=O)NCCN     0.0